**Computed bonds broken and formed (gas phase, 298.15 K, bond dissociation enthalpies in kcal/mol, machine-learned potential, ±0.5 kcal/mol)**

Cc1cnc(N)nc1 + chlorine, ClCl -> Cc1cnc(N)nc1Cl + hydrogen chloride, Cl: ΔH -32.3 kcal/mol
  broken: C-H in Cc1cnc(N)nc1 105.9, Cl-Cl in chlorine, ClCl 57.8
  formed: C-Cl in Cc1cnc(N)nc1Cl 93.0, H-Cl in hydrogen chloride, Cl 103.0